Proton affinities (calculated, isolated molecules, 298.15 K, ±2 kJ/mol)

C=CCCC(=O)N(C)Cc1ccc(F)cc1:

ion formed: atom | proton affinity (kJ/mol)
- C=CCCC(=[OH+])N(C)Cc1ccc(F)cc1: O | 935.1

C=CCCN(C)C(=O)CSC:

- C=CCCN(C)C(=[OH+])CSC: O | 941.0

C=CCCN(C)C(C)=O:

- C=CCCN(C)C(C)=[OH+]: O | 924.4

C=CCN(C)C(=O)CC:

- C=CCN(C)C(=[OH+])CC: O | 921.8

C=CCN(C)C(=O)CC(=O)OC:

- C=CCN(C)C(=[OH+])CC(=O)OC: O | 950.4

C=CCN(C)C(=O)CC(C)(C)C:

- C=CCN(C)C(=[OH+])CC(C)(C)C: O | 929.4

C=CCN(C)C(=O)CC(C)C:

- C=CCN(C)C(=[OH+])CC(C)C: O | 929.6

C=CCN(C)C(=O)CC(F)(F)F:

- C=CCN(C)C(=[OH+])CC(F)(F)F: O | 886.6